A relaxed molecule, computed positions (Å). Atoms in the order of the SMILES, hydrogens last

atom x y z
N1 -0.991 2.051 2.184
C2 -0.117 1.394 1.809
C3 0.977 0.580 1.288
C4 0.898 0.378 -0.216
O5 1.887 0.448 -0.902
C6 -0.442 0.062 -0.888
O7 -0.301 0.070 -2.268
C8 -0.948 -1.307 -0.432
F9 -1.216 -1.295 0.882
F10 -0.035 -2.256 -0.645
F11 -2.055 -1.645 -1.071
H12 1.934 1.049 1.508
H13 0.952 -0.398 1.771
H14 -1.191 0.794 -0.575
H15 0.649 0.072 -2.448

Bonds of each atom but hydrogen, with their lengths:
N1: C2 1.156
C2: N1 1.156, C3 1.460
C3: C2 1.460, C4 1.520, H12 1.088, H13 1.091
C4: C3 1.520, O5 1.206, C6 1.532
O5: C4 1.206
C6: C4 1.532, O7 1.387, C8 1.529, H14 1.093
O7: C6 1.387, H15 0.967
C8: C6 1.529, F9 1.341, F10 1.334, F11 1.322
F9: C8 1.341
F10: C8 1.334
F11: C8 1.322

Double bond: C4=O5
Triple bond: N1#C2

C6 [C@@H]: H14, O7, C8 clockwise seen from C4

SMILES: N#CCC(=O)[C@@H](O)C(F)(F)F